Vibrations (computed, gas phase, harmonic)

CCC[C@@H](C)N(O)[C@@]1(Br)C[C@@H]2COC[C@@H]2C[C@@H]1/C=N\O, C14H25BrN2O3:

Frequencies (harmonic, cm-1): 32, 48, 52, 63, 71, 87, 106, 125, 136, 164, 167, 181, 194, 197, 216, 220, 234, 257, 274, 304, 318, 332, 353, 365, 379, 393, 439, 461, 472, 527, 556, 573, 625, 638, 659, 688, 707, 736, 746, 768, 824, 847, 863, 875, 881, 905, 919, 930, 938, 949, 972, 1001, 1006, 1009, 1042, 1044, 1064, 1064, 1079, 1099, 1121, 1133, 1154, 1175, 1180, 1189, 1204, 1219, 1239, 1253, 1258, 1275, 1286, 1292, 1303, 1316, 1336, 1340, 1341, 1344, 1354, 1361, 1368, 1379, 1385, 1391, 1404, 1412, 1414, 1416, 1422, 1425, 1449, 1480, 1492, 1493, 1495, 1507, 1508, 1512, 1517, 1521, 1540, 1704, 2997, 3015, 3031, 3033, 3045, 3049, 3051, 3060, 3073, 3076, 3078, 3083, 3090, 3100, 3103, 3107, 3112, 3117, 3122, 3123, 3125, 3152, 3192, 3580, 3846
Zero-point energy: 245.1 kcal/mol
Entropy at 298.15 K (vibrations below 60 cm^-1 counted as 60): 633.3 J/(mol K)
Rotational constants (GHz): 0.387, 0.214, 0.179

CCC[C@@H](C)c1[nH]ncc1/C=N/c1nnno1, C10H14N6O:

Frequencies (harmonic, cm-1): 21, 25, 54, 63, 72, 103, 129, 149, 154, 212, 228, 242, 271, 286, 312, 333, 371, 422, 444, 497, 548, 611, 637, 681, 686, 742, 745, 754, 777, 782, 860, 873, 888, 897, 930, 950, 1000, 1013, 1031, 1042, 1054, 1075, 1097, 1121, 1125, 1144, 1156, 1200, 1227, 1254, 1301, 1323, 1344, 1349, 1354, 1381, 1390, 1392, 1407, 1416, 1426, 1439, 1476, 1491, 1498, 1503, 1506, 1512, 1516, 1520, 1565, 1619, 1658, 3009, 3030, 3033, 3036, 3058, 3073, 3086, 3102, 3111, 3119, 3125, 3126, 3248, 3662
Zero-point energy: 156.5 kcal/mol
Entropy at 298.15 K (vibrations below 60 cm^-1 counted as 60): 540.1 J/(mol K)
Rotational constants (GHz): 0.732, 0.277, 0.235

CCC[C@@H](C)c1cccc([P@@](C)CC(=O)O)c1, C14H21O2P:

Frequencies (harmonic, cm-1): 17, 22, 42, 61, 66, 79, 110, 127, 154, 167, 178, 206, 231, 244, 245, 260, 272, 288, 317, 343, 405, 416, 420, 464, 487, 538, 575, 598, 620, 663, 688, 716, 722, 751, 791, 806, 816, 829, 878, 896, 898, 914, 916, 932, 942, 955, 997, 1008, 1015, 1051, 1077, 1092, 1110, 1118, 1138, 1146, 1178, 1192, 1203, 1237, 1238, 1259, 1294, 1308, 1326, 1334, 1348, 1356, 1370, 1373, 1401, 1412, 1417, 1455, 1460, 1469, 1487, 1488, 1500, 1502, 1504, 1508, 1515, 1516, 1621, 1638, 1791, 3010, 3021, 3027, 3031, 3032, 3036, 3049, 3072, 3079, 3105, 3108, 3112, 3114, 3124, 3136, 3147, 3166, 3173, 3180, 3196, 3765
Zero-point energy: 203.3 kcal/mol
Entropy at 298.15 K (vibrations below 60 cm^-1 counted as 60): 590.7 J/(mol K)
Rotational constants (GHz): 0.651, 0.245, 0.232

CCC[C@@H](C)c1cccc([P@](C)CC(=O)O)c1, C14H21O2P:

Frequencies (harmonic, cm-1): 17, 28, 46, 59, 64, 79, 108, 118, 154, 168, 176, 200, 235, 244, 248, 258, 280, 296, 321, 344, 407, 418, 420, 462, 486, 536, 567, 597, 618, 661, 684, 717, 719, 750, 792, 805, 824, 831, 879, 897, 899, 917, 919, 933, 941, 954, 996, 1010, 1016, 1049, 1076, 1101, 1111, 1119, 1130, 1143, 1180, 1190, 1204, 1236, 1238, 1259, 1293, 1303, 1325, 1333, 1349, 1356, 1375, 1380, 1401, 1413, 1417, 1452, 1460, 1468, 1487, 1488, 1500, 1504, 1506, 1508, 1515, 1517, 1622, 1638, 1788, 3010, 3020, 3026, 3027, 3033, 3037, 3049, 3071, 3078, 3104, 3106, 3108, 3114, 3124, 3136, 3146, 3168, 3174, 3181, 3197, 3761
Zero-point energy: 203.3 kcal/mol
Entropy at 298.15 K (vibrations below 60 cm^-1 counted as 60): 590.8 J/(mol K)
Rotational constants (GHz): 0.577, 0.271, 0.267

CCC[C@@H](C/C=N/[C@@H]1CCC[C@@H]2C[C@H]21)c1cccc2onnc12, C19H25N3O:

Frequencies (harmonic, cm-1): 11, 20, 31, 37, 58, 68, 76, 94, 140, 141, 168, 196, 210, 230, 247, 251, 261, 284, 301, 320, 348, 382, 395, 406, 447, 458, 480, 512, 543, 548, 570, 594, 623, 632, 658, 667, 698, 751, 763, 769, 807, 813, 832, 849, 856, 858, 874, 892, 902, 913, 915, 949, 964, 986, 988, 992, 999, 1007, 1022, 1049, 1061, 1067, 1071, 1082, 1090, 1099, 1106, 1141, 1150, 1157, 1172, 1180, 1189, 1220, 1223, 1226, 1244, 1250, 1267, 1274, 1279, 1285, 1291, 1311, 1325, 1328, 1332, 1340, 1348, 1360, 1364, 1390, 1391, 1404, 1409, 1418, 1422, 1452, 1457, 1473, 1480, 1484, 1488, 1493, 1501, 1504, 1508, 1510, 1516, 1532, 1640, 1660, 1723, 2966, 2993, 3016, 3022, 3026, 3034, 3038, 3042, 3046, 3047, 3057, 3069, 3077, 3077, 3091, 3095, 3107, 3112, 3115, 3122, 3130, 3184, 3199, 3221, 3228
Zero-point energy: 258.3 kcal/mol
Entropy at 298.15 K (vibrations below 60 cm^-1 counted as 60): 633.4 J/(mol K)
Rotational constants (GHz): 0.381, 0.165, 0.141